**Heats of reaction, calculated (isolated molecules, 298.15 K, ±0.9 kcal/mol)**

reaction: type; heat of reaction (kcal/mol)
acetic acid, CC(=O)O + Nc1ccc(S)c(-c2ccccc2)c1 = CC(=O)Nc1ccc(S)c(-c2ccccc2)c1 + water, O: reverse of the hydrolysis of the C(=O)-N bond; -1.6
CC(=O)Nc1ccc(S)c(-c2ccccc2)c1[N+](=O)[O-] + water, O = CC(=O)Nc1ccc(S)c(-c2ccccc2)c1 + nitric acid, O[N+](=O)[O-]: reverse of the nitration of the aromatic ring with nitric acid; 26.7
CC(=O)Oc1cc(C#N)cc([N+](=O)[O-])c1O + water, O = CC(=O)Oc1cc(C#N)ccc1O + nitric acid, O[N+](=O)[O-]: reverse of the nitration of the aromatic ring with nitric acid; 28.4
CC(=O)Oc1cc(C#N)c([N+](=O)[O-])cc1O + water, O = CC(=O)Oc1cc(C#N)ccc1O + nitric acid, O[N+](=O)[O-]: reverse of the nitration of the aromatic ring with nitric acid; 22.8
ethane, CC + CC(=O)Oc1cc(C(C)C)ccc1N(C)C = CC(=O)Oc1cc(C(C)(C)C)ccc1N(C)C + methane, C: reverse of the exchange of groups with methane; -3.9
CC(=O)Oc1cc(C(C)(C)C)c(Cl)cc1N(C)C + hydrogen chloride, Cl = CC(=O)Oc1cc(C(C)(C)C)ccc1N(C)C + chlorine, ClCl: reverse of the chlorination of the aromatic ring; 26.1
ethane, CC + CC(C)c1ccc(C(C)(C)C)c(OC=O)c1 = CC(=O)Oc1cc(C(C)C)ccc1C(C)(C)C + methane, C: reverse of the exchange of groups with methane; -10.7
CC(=O)Oc1c(C(C)(C)C)ccc(C(C)C)c1[N+](=O)[O-] + water, O = CC(=O)Oc1cc(C(C)C)ccc1C(C)(C)C + nitric acid, O[N+](=O)[O-]: reverse of the nitration of the aromatic ring with nitric acid; 24.9
acetic acid, CC(=O)O + Cc1ccc(C(N)=O)cc1O = CC(=O)Oc1cc(C(N)=O)ccc1C + water, O: reverse of the hydrolysis of the C(=O)-O bond; 2.2
CC(=O)Oc1c(C)ccc(C(N)=O)c1[N+](=O)[O-] + water, O = CC(=O)Oc1cc(C(N)=O)ccc1C + nitric acid, O[N+](=O)[O-]: reverse of the nitration of the aromatic ring with nitric acid; 22.8
CC(=O)Oc1cc(C(=O)O)ccc1N(C)C + ammonia, N = CC(=O)Oc1cc(C(N)=O)ccc1N(C)C + water, O: reverse of the hydrolysis of the C(=O)-N bond; 0.3
CC(=O)Oc1cc(C(N)=O)cc(Cl)c1N(C)C + hydrogen chloride, Cl = CC(=O)Oc1cc(C(N)=O)ccc1N(C)C + chlorine, ClCl: reverse of the chlorination of the aromatic ring; 25.6
CC(C)c1ccc(C=O)cc1OC(=O)CCl + hydrogen chloride, Cl = CC(=O)Oc1cc(C=O)ccc1C(C)C + chlorine, ClCl: reverse of the chlorination of a saturated carbon; 22.4
ethane, CC + CC(C)c1ccc(C=O)cc1OC=O = CC(=O)Oc1cc(C=O)ccc1C(C)C + methane, C: reverse of the exchange of groups with methane; -10.4
CC(=O)Oc1cc(N(C)C)ccc1C1CC1Cl + hydrogen chloride, Cl = CC(=O)Oc1cc(N(C)C)ccc1C1CC1 + chlorine, ClCl: reverse of the chlorination of a saturated carbon; 30.1
CC(=O)Oc1cc(N(C)C)cc(Cl)c1C1CC1 + hydrogen chloride, Cl = CC(=O)Oc1cc(N(C)C)ccc1C1CC1 + chlorine, ClCl: reverse of the chlorination of the aromatic ring; 29.2